Bonds broken and formed, computed (gas phase, 298.15 K, bond dissociation enthalpies in kJ/mol, ±2 kJ/mol):

C=CCC(=O)C=CCC(C)C + hydrogen peroxide (OO) -> C=CCC(=O)C=CO + CC(C)CO
Broken: C-C in C=CCC(=O)C=CCC(C)C 425.5, O-O in hydrogen peroxide (OO) 209.5
Formed: C-O in C=CCC(=O)C=CO 498.9, C-O in CC(C)CO 394.9
ΔH = 635.0 - 893.8 = -258.8 kJ/mol